Computed geometry of C=C(C)/C(=C\CO)C1CC1, C9H14O (gas phase, Å, at the energy minimum)

24
C=C(C)/C(=C\CO)C1CC1
C 0.3635 -0.7417 1.3657
H -1.6327 -0.7771 2.3499
C 1.2614 -1.1737 -1.5575
C -0.6195 -1.1386 2.4257
H 2.3953 1.2472 -2.0159
O -1.6008 3.0893 -0.6294
C -0.1715 -2.1550 1.4157
H 1.3900 -0.6357 1.6950
H 0.4946 -2.9427 1.7339
H -1.7793 0.8471 1.0554
H 0.3450 -1.5654 -2.0019
C -1.1301 0.8591 0.1878
C -1.6016 1.7000 -0.9553
H -0.8801 -2.4282 0.6480
H -0.7110 3.3146 -0.3507
H 2.0120 -1.0676 -2.3379
H -0.2459 -1.2280 3.4338
C 0.9984 0.1433 -0.8842
H 1.6078 -1.9148 -0.8369
H 1.4874 2.1897 -0.7088
H -1.0046 1.5116 -1.8479
C 0.0048 0.1445 0.2228
C 1.6579 1.2545 -1.2245
H -2.6410 1.4677 -1.1827

Rotational constants (GHz): 1.623, 0.983, 0.700